**Conformers of CC(=O)c1cc(C#N)nc(CN)n1 (computed, gas phase, atoms numbered as in the SMILES, hydrogens last, from a machine-learned potential, ±0.004 eV)**

conformer,shape,relative energy (eV)
1,C1-C2-C4-C5 178°; N9-C10-C11-N12 -3°; C10-C11-N12-H20 56°,0.000
2,C1-C2-C4-C5 179°; N9-C10-C11-N12 137°; C10-C11-N12-H20 -65°,0.018
3,C1-C2-C4-C5 179°; N9-C10-C11-N12 -32°; C10-C11-N12-H20 170°,0.027
4,C1-C2-C4-C5 180°; N9-C10-C11-N12 153°; C10-C11-N12-H20 53°,0.033
5,C1-C2-C4-C5 -4°; N9-C10-C11-N12 -157°; C10-C11-N12-H20 -49°,0.217